Proton affinities (calculated, isolated molecules, 298.15 K, from a machine-learned potential, ±2 kJ/mol):

N#CCCC(N)(O)[N+](=O)[O-]:

ion formed: atom; proton affinity (kJ/mol)
N#CCCC([NH3+])(O)[N+](=O)[O-]: N; 837.5
[NH+]#CCCC(N)(O)[N+](=O)[O-]: N; 796.4
N#CCCC(N)([OH2+])[N+](=O)[O-]: O; 754.1

N#Cc1ccc(C(N)(O)CC(N)=O)cc1:

N#Cc1ccc(C([NH3+])(O)CC(N)=O)cc1: N; 919.7
[NH+]#Cc1ccc(C(N)(O)CC(N)=O)cc1: N; 830.1